Bonds broken and formed, calculated (isolated molecules, 298.15 K, bond dissociation enthalpies in kJ/mol, machine-learned potential, ±2 kJ/mol)

O=C(NC[N+](=O)[O-])C(CCl)C1CC1 + N → NC(C(=O)NC[N+](=O)[O-])C1CC1 + CCl
Broken: C-C in O=C(NC[N+](=O)[O-])C(CCl)C1CC1 332.7, N-H in N 448.6
Formed: C-N in NC(C(=O)NC[N+](=O)[O-])C1CC1 329.7, C-H in CCl 414.8
ΔH = 781.3 - 744.5 = 36.8 kJ/mol